Conformers, computed (gas phase, atoms numbered as in the SMILES, hydrogens last, from a machine-learned potential, ±0.004 eV)

C(=N\[C@]12CCCC[C@@H]1OCC2)/N1CCc2ccncc2C1

conformer: shape | relative energy (eV)
- 1: C1-N2-C3-C4 -73°; N2-C1-N12-C13 14°; N2 on C3 axial; C11 on C3 equatorial; O9 on C8 equatorial | 0.000
- 2: C1-N2-C3-C4 153°; N2-C1-N12-C13 155°; N2 on C3 axial; C11 on C3 equatorial; O9 on C8 equatorial | 0.002
- 3: C1-N2-C3-C4 -70°; N2-C1-N12-C13 155°; N2 on C3 axial; C11 on C3 equatorial; O9 on C8 equatorial | 0.037
- 4: C1-N2-C3-C4 -65°; N2-C1-N12-C13 -8°; N2 on C3 axial; C11 on C3 equatorial; O9 on C8 equatorial | 0.068
- 5: C1-N2-C3-C4 152°; N2-C1-N12-C13 -157° | 0.229

CCCOCOCCC(C)=O

- 1: C1-C2-C3-O4 62°; C2-C3-O4-C5 -177°; C3-O4-C5-O6 66°; O4-C5-O6-C7 63°; C5-O6-C7-C8 -170° | 0.000
- 2: C1-C2-C3-O4 -178°; C2-C3-O4-C5 -175°; C3-O4-C5-O6 -63°; O4-C5-O6-C7 -63°; C5-O6-C7-C8 172° | 0.021
- 3: C1-C2-C3-O4 -64°; C2-C3-O4-C5 172°; C3-O4-C5-O6 -69°; O4-C5-O6-C7 -63°; C5-O6-C7-C8 -159° | 0.039
- 4: C1-C2-C3-O4 -172°; C2-C3-O4-C5 -78°; C3-O4-C5-O6 79°; O4-C5-O6-C7 67°; C5-O6-C7-C8 -178° | 0.074
- 5: C1-C2-C3-O4 62°; C2-C3-O4-C5 -177°; C3-O4-C5-O6 -73°; O4-C5-O6-C7 -75°; C5-O6-C7-C8 130° | 0.086

C[S@](=O)/C=C/c1ccc([N+](=O)[O-])cc1

- 1: C1-S2-C4-C5 119°; C4-C5-C6-C7 -4°; C8-C9-N10-O11 180° | 0.000
- 2: C1-S2-C4-C5 -120°; C4-C5-C6-C7 -171°; C8-C9-N10-O11 1° | 0.089

C[S@](=O)/C=C\c1ccc([N+](=O)[O-])cc1

- 1: C1-S2-C4-C5 -153°; C4-C5-C6-C7 -39°; C8-C9-N10-O11 1° | 0.000
- 2: C1-S2-C4-C5 -85°; C4-C5-C6-C7 -7°; C8-C9-N10-O11 0° | 0.031
- 3: C1-S2-C4-C5 -99°; C4-C5-C6-C7 -40°; C8-C9-N10-O11 -178° | 0.044
- 4: C1-S2-C4-C5 65°; C4-C5-C6-C7 23°; C8-C9-N10-O11 -179° | 0.094

O=C(C[SiH3])/N=C/C1CCC1

- 1: O1-C2-C3-Si4 89°; O1-C2-N5-C6 48°; N5-C6-C7-C8 110° | 0.000
- 2: O1-C2-C3-Si4 -93°; O1-C2-N5-C6 -48°; N5-C6-C7-C8 105° | 0.007
- 3: O1-C2-C3-Si4 90°; O1-C2-N5-C6 45°; N5-C6-C7-C8 129° | 0.007
- 4: O1-C2-C3-Si4 -92°; O1-C2-N5-C6 -50°; N5-C6-C7-C8 -131° | 0.007

CP(C)C[C@H]1CCC[C@@H]1Cc1cn[nH]c1C(F)F

- 1: C1-P2-C4-C5 -74°; P2-C4-C5-C6 -176°; C8-C9-C10-C11 66°; C9-C10-C11-C12 -85°; N14-C15-C16-F17 -89° | 0.000
- 2: C1-P2-C4-C5 75°; P2-C4-C5-C6 66°; C8-C9-C10-C11 -174°; C9-C10-C11-C12 -61°; N14-C15-C16-F17 -10° | 0.024
- 3: C1-P2-C4-C5 -171°; P2-C4-C5-C6 178°; C8-C9-C10-C11 -179°; C9-C10-C11-C12 -64°; N14-C15-C16-F17 -25° | 0.032
- 4: C1-P2-C4-C5 72°; P2-C4-C5-C6 61°; C8-C9-C10-C11 62°; C9-C10-C11-C12 -93°; N14-C15-C16-F17 88° | 0.069
- 5: C1-P2-C4-C5 70°; P2-C4-C5-C6 59°; C8-C9-C10-C11 63°; C9-C10-C11-C12 75°; N14-C15-C16-F17 101° | 0.079